# Conformers of C#C[C@@]12OC[C@@H](OCCl)[C@@H]1[C@](NO)(C(C)=O)CC[C@H]2Cl, calculated (gas phase, atoms numbered as in the SMILES, hydrogens last, machine-learned potential, ±0.1 kcal/mol)

| conformer | shape | ΔE (kcal/mol) |
| --- | --- | --- |
| 1 | C5-C6-O7-C8 -98°; C6-O7-C8-Cl9 68°; C10-C11-N12-O13 -43°; C11-N12-O13-H29 -128°; C10-C11-C14-C15 98°; C2 on C3 axial; O4 on C3 equatorial; C6 on C10 axial; N12 on C11 axial; C14 on C11 equatorial; Cl20 on C19 equatorial | 0.00 |
| 2 | C5-C6-O7-C8 -100°; C6-O7-C8-Cl9 71°; C10-C11-N12-O13 -171°; C11-N12-O13-H29 -123°; C10-C11-C14-C15 83° | 2.17 |
| 3 | C5-C6-O7-C8 -90°; C6-O7-C8-Cl9 -174°; C10-C11-N12-O13 -167°; C11-N12-O13-H29 -124°; C10-C11-C14-C15 82°; C2 on C3 axial; O4 on C3 equatorial; C6 on C10 axial; N12 on C11 axial; C14 on C11 equatorial; Cl20 on C19 equatorial | 2.60 |
| 4 | C5-C6-O7-C8 -96°; C6-O7-C8-Cl9 68°; C10-C11-N12-O13 85°; C11-N12-O13-H29 -101°; C10-C11-C14-C15 82°; C2 on C3 axial; O4 on C3 equatorial; C6 on C10 axial; N12 on C11 axial; C14 on C11 equatorial; Cl20 on C19 equatorial | 2.93 |
| 5 | C5-C6-O7-C8 53°; C6-O7-C8-Cl9 101°; C10-C11-N12-O13 -169°; C11-N12-O13-H29 -123°; C10-C11-C14-C15 83°; C2 on C3 axial; O4 on C3 equatorial; C6 on C10 axial; N12 on C11 axial; C14 on C11 equatorial; Cl20 on C19 equatorial | 3.09 |